## Calculated reaction thermochemistry (gas phase, 298.15 K, ±0.6 kcal/mol)

reaction	reaction enthalpy (kcal/mol)
Cc1cnc(C)nc1 + O[N+](=O)[O-] -> Cc1ncc(C)c([N+](=O)[O-])n1 + O	-26.9
Cc1cnc(C)nc1 + ClCl -> Cc1cnc(CCl)nc1 + Cl	-25.5
C=CNC(=S)NP(C)C + Cl -> CC(Cl)NC(=S)NP(C)C	-15.1
C=CNC(=S)NP(C)C + [H][H] -> CCNC(=S)NP(C)C	-27.6
O=C1NC(=O)C(Oc2ccccc2)C1CCO -> C=CC1C(=O)NC(=O)C1Oc1ccccc1 + O	12.5
O=C1NC(=O)C(Oc2ccccc2)C1CCO + ClCl -> O=C1NC(=O)C(Oc2ccccc2)C1CC(O)Cl + Cl	-34.4